**Vibrations (calculated, isolated molecules, harmonic)**

**CO[C@@H](F)Sc1nnn([Si](C)(C)CCCO)n1, C8H17FN4O2SSi**

Harmonic vibrations (cm^-1): 16, 24, 38, 57, 71, 76, 91, 128, 136, 140, 147, 155, 168, 170, 189, 201, 224, 235, 257, 284, 298, 318, 350, 378, 420, 458, 494, 542, 553, 583, 623, 680, 699, 716, 729, 740, 760, 811, 834, 860, 867, 886, 898, 1015, 1022, 1027, 1034, 1055, 1081, 1116, 1159, 1161, 1183, 1184, 1194, 1205, 1240, 1290, 1295, 1296, 1300, 1322, 1324, 1337, 1386, 1390, 1414, 1439, 1441, 1448, 1455, 1460, 1464, 1472, 1482, 1490, 1506, 1512, 1515, 2997, 3018, 3028, 3034, 3034, 3037, 3069, 3078, 3087, 3088, 3115, 3117, 3119, 3127, 3128, 3169, 3749
Zero-point energy: 699.9 kJ/mol
Entropy at 298.15 K (vibrations below 60 cm^-1 counted as 60): 626.7 J/(mol K)
Rotational constants (GHz): 0.672, 0.190, 0.168

**CO[C@@H](F)[Si@@](C)(CNN)[C@@H]1CS[C@@H](O)C[C@@H]1S, C9H21FN2O2S2Si**

Harmonic vibrations (cm^-1): 36, 43, 62, 73, 80, 92, 96, 109, 124, 126, 147, 154, 183, 188, 192, 202, 246, 253, 276, 283, 303, 325, 331, 336, 367, 377, 391, 410, 426, 480, 544, 571, 588, 633, 684, 701, 717, 733, 750, 787, 808, 821, 827, 860, 867, 906, 946, 956, 966, 982, 997, 1013, 1032, 1081, 1086, 1115, 1144, 1153, 1169, 1183, 1203, 1223, 1227, 1228, 1233, 1284, 1285, 1291, 1302, 1308, 1331, 1332, 1337, 1359, 1380, 1390, 1395, 1459, 1465, 1469, 1477, 1478, 1482, 1497, 1520, 1535, 1680, 2683, 2966, 2983, 3010, 3024, 3028, 3030, 3032, 3040, 3051, 3062, 3110, 3112, 3118, 3121, 3131, 3157, 3414, 3536, 3555, 3822
Zero-point energy: 816.3 kJ/mol
Entropy at 298.15 K (vibrations below 60 cm^-1 counted as 60): 637.4 J/(mol K)
Rotational constants (GHz): 0.480, 0.244, 0.235